Computed conformers (gas phase, atoms numbered as in the SMILES, hydrogens last, ±0.4 kJ/mol)

C#C/C=C\C=N\NC(C)=O:

conformer: shape | ΔE (kJ/mol)
- 1: C3-C4-C5-N6 180°; C5-N6-N7-C8 -180°; N6-N7-C8-C9 0° | 0.00
- 2: C3-C4-C5-N6 -180°; C5-N6-N7-C8 4°; N6-N7-C8-C9 177° | 10.64
- 3: C3-C4-C5-N6 180°; C5-N6-N7-C8 180°; N6-N7-C8-C9 -178° | 18.18

CC(=O)[C@H]1N[C@H](C(C)(C)C)C[C@H](C)S1:

- 1: C1-C2-C4-N5 -175°; N5-C6-C7-C8 174°; C2 on C4 axial; C7 on C6 equatorial; C13 on C12 equatorial | 0.00
- 2: C1-C2-C4-N5 159°; N5-C6-C7-C8 -68° | 2.34
- 3: C1-C2-C4-N5 164°; N5-C6-C7-C8 -66°; C2 on C4 axial; C7 on C6 equatorial; C13 on C12 equatorial | 2.43
- 4: C1-C2-C4-N5 164°; N5-C6-C7-C8 -57° | 4.55
- 5: C1-C2-C4-N5 58°; N5-C6-C7-C8 -61°; C2 on C4 axial; C7 on C6 equatorial; C13 on C12 equatorial | 13.82

C#C[C@H](Cc1ccccc1)N=O:

- 1: C2-C3-C4-C5 176°; C3-C4-C5-C6 -86°; C2-C3-N11-O12 -120° | 0.00
- 2: C2-C3-C4-C5 65°; C3-C4-C5-C6 -92°; C2-C3-N11-O12 -131° | 0.15
- 3: C2-C3-C4-C5 68°; C3-C4-C5-C6 -89°; C2-C3-N11-O12 124° | 2.36
- 4: C2-C3-C4-C5 170°; C3-C4-C5-C6 -71°; C2-C3-N11-O12 110° | 3.34
- 5: C2-C3-C4-C5 -52°; C3-C4-C5-C6 -87°; C2-C3-N11-O12 -126° | 5.38

CC(C)COc1cccc(C=O)c1:

- 1: C1-C2-C4-O5 176°; C2-C4-O5-C6 179°; C4-O5-C6-C7 -179°; C9-C10-C11-O12 -180° | 0.00
- 2: C1-C2-C4-O5 -62°; C2-C4-O5-C6 -180°; C4-O5-C6-C7 180°; C9-C10-C11-O12 180° | 1.33
- 3: C1-C2-C4-O5 177°; C2-C4-O5-C6 -79°; C4-O5-C6-C7 179°; C9-C10-C11-O12 -180° | 3.21
- 4: C1-C2-C4-O5 175°; C2-C4-O5-C6 179°; C4-O5-C6-C7 1°; C9-C10-C11-O12 0° | 3.56
- 5: C1-C2-C4-O5 175°; C2-C4-O5-C6 179°; C4-O5-C6-C7 -179°; C9-C10-C11-O12 0° | 3.72

c1cnc2ncnc(NCc3ccc(COC4CCC4)cc3)c2c1:

- 1: N7-C8-N9-C10 -10°; C8-N9-C10-C11 -84°; N9-C10-C11-C12 -91°; C13-C14-C15-O16 -39°; C14-C15-O16-C17 -70° | 0.00
- 2: N7-C8-N9-C10 6°; C8-N9-C10-C11 -177°; N9-C10-C11-C12 -110°; C13-C14-C15-O16 45°; C14-C15-O16-C17 68° | 0.21
- 3: N7-C8-N9-C10 -6°; C8-N9-C10-C11 179°; N9-C10-C11-C12 -58°; C13-C14-C15-O16 58°; C14-C15-O16-C17 66° | 0.28
- 4: N7-C8-N9-C10 -4°; C8-N9-C10-C11 173°; N9-C10-C11-C12 -63°; C13-C14-C15-O16 -159°; C14-C15-O16-C17 -177° | 1.67
- 5: N7-C8-N9-C10 4°; C8-N9-C10-C11 179°; N9-C10-C11-C12 -107°; C13-C14-C15-O16 123°; C14-C15-O16-C17 -69° | 7.74

COc1cc(B(O)O)n(B(O)O)c1:

- 1: C1-O2-C3-C4 -180°; C4-C5-B6-O7 -175°; C5-B6-O7-H18 -180°; C5-B6-O8-H19 2°; C5-N9-B10-O11 -2°; hydrogen bond O11-H···O7 1.71 Å | 0.00
- 2: C1-O2-C3-C4 -2°; C4-C5-B6-O7 -5°; C5-B6-O7-H18 -2°; C5-B6-O8-H19 179°; C5-N9-B10-O11 2°; hydrogen bond O11-H···O8 1.70 Å | 6.72
- 3: C1-O2-C3-C4 -180°; C4-C5-B6-O7 -135°; C5-B6-O7-H18 179°; C5-B6-O8-H19 9°; C5-N9-B10-O11 -160° | 34.72